## Computed isomers (isolated molecules, 298.15 K)

### C9H9BrN4O (±3 kJ/mol)

| isomer | enthalpy above the lowest of these (kJ/mol) |
| --- | --- |
| N#Cc1ncc(Br)n1/C=N/[C@H]1CCOC1 | 4 |
| Cc1nnnc2cc(CCO)c(Br)nc12 | 0 |

### C14H17N3O2 (±1.2 kJ/mol)

| isomer | enthalpy above the lowest of these (kJ/mol) |
| --- | --- |
| Cc1cnnc(C#C[C@]23CCC[C@@H]2[C@H](NO)OC3)c1 | 45 |
| Cc1cnnc(C#C[C@]23CCC[C@@H]2[C@@H](NO)OC3)c1 | 43 |
| Cc1cnnc(C#C[C@]23CCC[C@H]2[C@@H](NO)OC3)c1 | 6 |
| Cc1cnnc(C#C[C@]23CCC[C@H]2[C@H](NO)OC3)c1 | 0 |

### C11H8F3NO3 (±1.2 kJ/mol)

| isomer | enthalpy above the lowest of these (kJ/mol) |
| --- | --- |
| O=C/C=N\OC(=O)Cc1ccc(C(F)(F)F)cc1 | 13 |
| O=C/C=N/OC(=O)Cc1ccc(C(F)(F)F)cc1 | 0 |

### C8H12ClFO2S2 (±1 kJ/mol)

| isomer | enthalpy above the lowest of these (kJ/mol) |
| --- | --- |
| CS(=O)(=O)[C@H]1[C@@H](Cl)S[C@]2(F)CCC[C@@H]12 | 54 |
| CS(=O)(=O)[C@H]1[C@@H](Cl)S[C@@]2(F)CCC[C@H]12 | 28 |
| CS(=O)(=O)[C@H]1[C@H](Cl)S[C@@]2(F)CCC[C@H]12 | 13 |
| CS(=O)(=O)[C@H]1[C@@H](Cl)S[C@]2(F)CCC[C@H]12 | 0 |